## Conformers (computed, isolated molecules, atoms numbered as in the SMILES, hydrogens last, ±0.1 kcal/mol)

### CC(=O)CCC[C@@H](Cl)c1ccc(C#N)cc1

conformer: shape | ΔE (kcal/mol)
1: C1-C2-C4-C5 84°; C2-C4-C5-C6 52°; C4-C5-C6-C7 54°; C5-C6-C7-Cl8 61°; C6-C7-C9-C10 94° | 0.00
2: C1-C2-C4-C5 171°; C2-C4-C5-C6 -70°; C4-C5-C6-C7 176°; C5-C6-C7-Cl8 64°; C6-C7-C9-C10 -71° | 0.31
3: C1-C2-C4-C5 167°; C2-C4-C5-C6 -87°; C4-C5-C6-C7 64°; C5-C6-C7-Cl8 161°; C6-C7-C9-C10 140° | 0.71
4: C1-C2-C4-C5 -173°; C2-C4-C5-C6 70°; C4-C5-C6-C7 -176°; C5-C6-C7-Cl8 -62°; C6-C7-C9-C10 -166° | 0.73
5: C1-C2-C4-C5 -172°; C2-C4-C5-C6 -178°; C4-C5-C6-C7 -179°; C5-C6-C7-Cl8 65°; C6-C7-C9-C10 110° | 1.37

### O=C(Oc1nnns1)c1cccc2c[nH]cc12

1: O1-C2-O3-C4 0°; C2-O3-C4-N5 179°; O1-C2-C9-C10 179° | 0.00
2: O1-C2-O3-C4 0°; C2-O3-C4-N5 179°; O1-C2-C9-C10 0° | 0.26

### C=C[C@@H](OC/C=C/c1ccc(OC)cc1)N(C)C

1: C1-C2-C3-O4 -3°; C2-C3-O4-C5 -88°; C3-O4-C5-C6 -73°; O4-C5-C6-C7 119°; C6-C7-C8-C9 -11° | 0.00
2: C1-C2-C3-O4 -5°; C2-C3-O4-C5 -87°; C3-O4-C5-C6 173°; O4-C5-C6-C7 121°; C6-C7-C8-C9 175° | 0.98
3: C1-C2-C3-O4 117°; C2-C3-O4-C5 -76°; C3-O4-C5-C6 -70°; O4-C5-C6-C7 123°; C6-C7-C8-C9 -11° | 1.15
4: C1-C2-C3-O4 138°; C2-C3-O4-C5 -171°; C3-O4-C5-C6 175°; O4-C5-C6-C7 125°; C6-C7-C8-C9 -174° | 1.35
5: C1-C2-C3-O4 101°; C2-C3-O4-C5 61°; C3-O4-C5-C6 172°; O4-C5-C6-C7 3°; C6-C7-C8-C9 15° | 2.84

### C=C[C@@H](OC/C=C\c1ccc(OC)cc1)N(C)C

1: C1-C2-C3-O4 -4°; C2-C3-O4-C5 -84°; C3-O4-C5-C6 177°; O4-C5-C6-C7 -147°; C6-C7-C8-C9 148° | 0.00
2: C1-C2-C3-O4 123°; C2-C3-O4-C5 -70°; C3-O4-C5-C6 -176°; O4-C5-C6-C7 96°; C6-C7-C8-C9 145° | 0.45
3: C1-C2-C3-O4 110°; C2-C3-O4-C5 -79°; C3-O4-C5-C6 -77°; O4-C5-C6-C7 116°; C6-C7-C8-C9 49° | 0.56
4: C1-C2-C3-O4 -4°; C2-C3-O4-C5 -88°; C3-O4-C5-C6 -168°; O4-C5-C6-C7 78°; C6-C7-C8-C9 54° | 2.07

### Cc1c([C@@](C)(O)[C@@H](CO)Nc2nncnc2N)ccc2nocc12

1: C2-C3-C4-C5 66°; C3-C4-O6-H31 174°; C3-C4-C7-C8 175°; C4-C7-C8-O9 58°; C7-C8-O9-H35 75°; hydrogen bond O6-H···O9 1.99 Å; hydrogen bond N10-H···O6 2.18 Å | 0.00
2: C2-C3-C4-C5 69°; C3-C4-O6-H31 173°; C3-C4-C7-C8 174°; C4-C7-C8-O9 55°; C7-C8-O9-H35 171°; hydrogen bond O6-H···O9 1.90 Å | 0.65
3: C2-C3-C4-C5 -112°; C3-C4-O6-H31 68°; C3-C4-C7-C8 -161°; C4-C7-C8-O9 -162°; C7-C8-O9-H35 -175°; hydrogen bond O6-H···N12 1.85 Å | 1.63
4: C2-C3-C4-C5 70°; C3-C4-O6-H31 66°; C3-C4-C7-C8 -149°; C4-C7-C8-O9 -50°; C7-C8-O9-H35 71°; hydrogen bond O6-H···N12 1.90 Å; hydrogen bond O9-H···O6 2.13 Å | 2.06
5: C2-C3-C4-C5 34°; C3-C4-O6-H31 94°; C3-C4-C7-C8 -66°; C4-C7-C8-O9 -63°; C7-C8-O9-H35 -79°; hydrogen bond O6-H···O9 1.83 Å | 5.38

### Cc1c([C@@](C)(O)[C@H](CO)Nc2nncnc2N)ccc2nocc12

1: C2-C3-C4-C5 73°; C3-C4-O6-H31 69°; C3-C4-C7-C8 -49°; C4-C7-C8-O9 -58°; C7-C8-O9-H35 -177°; hydrogen bond O6-H···O9 1.90 Å | 0.00
2: C2-C3-C4-C5 59°; C3-C4-O6-H31 173°; C3-C4-C7-C8 -79°; C4-C7-C8-O9 169°; C7-C8-O9-H35 173°; hydrogen bond O6-H···N12 1.85 Å | 1.44
3: C2-C3-C4-C5 -167°; C3-C4-O6-H31 -54°; C3-C4-C7-C8 -179°; C4-C7-C8-O9 -82°; C7-C8-O9-H35 -170° | 2.28
4: C2-C3-C4-C5 -150°; C3-C4-O6-H31 151°; C3-C4-C7-C8 59°; C4-C7-C8-O9 172°; C7-C8-O9-H35 48°; hydrogen bond O6-H···N12 2.05 Å | 2.98
5: C2-C3-C4-C5 -87°; C3-C4-O6-H31 -174°; C3-C4-C7-C8 -143°; C4-C7-C8-O9 -55°; C7-C8-O9-H35 -169°; hydrogen bond O6-H···O9 2.11 Å | 5.72